**Tautomers (calculated, isolated molecules, 298.15 K, from a machine-learned potential, ±0.018 eV)**

tautomer A,tautomer B,ΔH (A to B) (eV),ΔG (A to B) (eV)
N#CC(=S)CC=C(O)O,N#CC(=S)CCC(=O)O,-1.040,-1.049
N#CC(S)=CC=C(O)O,N#CC(=S)CCC(=O)O,-0.673,-0.640
N#CC(S)=CCC(=O)O,N#CC(=S)CCC(=O)O,0.041,0.078
N#CCC(S)=CC1CO1,N#CCC(=S)CC1CO1,-0.007,0.022
N#CC=C(S)CC1CO1,N#CCC(=S)CC1CO1,0.172,0.172
N=C(O)C=C(S)C(=O)O,NC(=O)CC(=S)C(=O)O,-0.412,-0.407
NC(=O)C=C(S)C(=O)O,NC(=O)CC(=S)C(=O)O,0.175,0.195
NC(O)=CC(=S)C(=O)O,NC(=O)CC(=S)C(=O)O,0.106,0.082
N=C(O)CC(=S)C(=O)O,NC(=O)CC(=S)C(=O)O,-0.606,-0.606
NC(=O)C=CS,NC(=O)CC=S,0.256,0.237
NC(O)=CC=S,NC(=O)CC=S,0.080,0.035
N=C(O)CC=S,NC(=O)CC=S,-0.514,-0.533
N=C(O)C=CS,NC(=O)CC=S,-0.318,-0.354
N=C(S)CCO,NC(=S)CCO,-0.350,-0.341
NC(S)=CCO,NC(=S)CCO,-0.674,-0.653
NC=C(S)Br,NCC(=S)Br,0.099,0.096
N=CC(S)Br,NCC(=S)Br,0.052,0.043